Effects of one substituent (computed, isolated molecules, 298.15 K, ±2 kJ/mol)

Bond dissociation enthalpy

substituent: molecule, product, bond dissociation enthalpy (kJ/mol)
ethyl: CCc1cc2cccc(F)c2[nH]1, CCc1[c]c2cccc(F)c2[nH]1 + [H], 502
aminomethyl: NCc1cc2cccc(F)c2[nH]1, NCc1[c]c2cccc(F)c2[nH]1 + [H], 502
hydroxymethyl: OCc1cc2cccc(F)c2[nH]1, OCc1[c]c2cccc(F)c2[nH]1 + [H], 502
dimethylamino: CN(C)c1cc2cccc(F)c2[nH]1, CN(C)c1[c]c2cccc(F)c2[nH]1 + [H], 503
amino: Nc1cc2cccc(F)c2[nH]1, Nc1[c]c2cccc(F)c2[nH]1 + [H], 504
methoxy: COc1cc2cccc(F)c2[nH]1, COc1[c]c2cccc(F)c2[nH]1 + [H], 505
bromo: Fc1cccc2cc(Br)[nH]c12, Fc1cccc2[c]c(Br)[nH]c12 + [H], 507
methylsulfonyl: CS(=O)(=O)c1cc2cccc(F)c2[nH]1, CS(=O)(=O)c1[c]c2cccc(F)c2[nH]1 + [H], 508

dimethylamino: CCC(=O)C(=O)CN(C)C, [CH2]C + CN(C)CC(=O)[C]=O, 338
bromo: CCC(=O)C(=O)CBr, [CH2]C + O=[C]C(=O)CBr, 348
allyl: C=CCCC(=O)C(=O)CC, C=CCCC(=O)[C]=O + [CH2]C, 351
H: CCC(=O)C(C)=O, [CH2]C + CC(=O)[C]=O, 352
2-hydroxyethyl: CCC(=O)C(=O)CCCO, [CH2]C + O=[C]C(=O)CCCO, 353
2-oxopropyl: CCC(=O)C(=O)CCC(C)=O, [CH2]C + CC(=O)CCC(=O)[C]=O, 354
hydroxy: CCC(=O)C(=O)CO, [CH2]C + O=[C]C(=O)CO, 357
carboxymethyl: CCC(=O)C(=O)CCC(=O)O, [CH2]C + O=[C]C(=O)CCC(=O)O, 361

Deprotonation enthalpy

substituent: molecule, product, deprotonation enthalpy (kJ/mol)
methylsulfonyl: CS(=O)(=O)CNC(=O)c1ccccc1, CS(=O)(=O)C[N-]C(=O)c1ccccc1, 1408
cyano: N#CCNC(=O)c1ccccc1, N#CC[N-]C(=O)c1ccccc1, 1412
nitro: O=C(NC[N+](=O)[O-])c1ccccc1, O=C([N-]C[N+](=O)[O-])c1ccccc1, 1416
carbamoyl: NC(=O)CNC(=O)c1ccccc1, NC(=O)C[N-]C(=O)c1ccccc1, 1427
trifluoromethyl: O=C(NCC(F)(F)F)c1ccccc1, O=C([N-]CC(F)(F)F)c1ccccc1, 1428
amino: NCNC(=O)c1ccccc1, NC[N-]C(=O)c1ccccc1, 1465
benzyl: O=C(NCCc1ccccc1)c1ccccc1, O=C([N-]CCc1ccccc1)c1ccccc1, 1467
H: CNC(=O)c1ccccc1, C[N-]C(=O)c1ccccc1, 1480